Calculated proton affinities (isolated molecules, 298.15 K, from a machine-learned potential, ±2 kJ/mol):

NCCNC(=O)NCO:

ion formed,atom,proton affinity (kJ/mol)
[NH3+]CCNC(=O)NCO,N,980.9

NCCNC(=O)NCS:

ion formed,atom,proton affinity (kJ/mol)
[NH3+]CCNC(=O)NCS,N,983.7
NCCNC(=[OH+])NCS,O,948.8

NCNC(=O)NCC(N)=O:

ion formed,atom,proton affinity (kJ/mol)
NC(=O)CNC(=O)NC[NH3+],N,959.6
NCNC(=[OH+])NCC(N)=O,O,958.4

NCNC(=O)NCC=O:

ion formed,atom,proton affinity (kJ/mol)
NCNC(=[OH+])NCC=O,O,947.4
[NH3+]CNC(=O)NCC=O,N,947.0

NCNC(=O)NCCc1ccccc1:

ion formed,atom,proton affinity (kJ/mol)
[NH3+]CNC(=O)NCCc1ccccc1,N,967.5
NCNC(=[OH+])NCCc1ccccc1,O,957.8

NCNC(=O)NCS:

ion formed,atom,proton affinity (kJ/mol)
NCNC(=[OH+])NCS,O,939.6
[NH3+]CNC(=O)NCS,N,938.5

O=C(NCBr)NCBr:

ion formed,atom,proton affinity (kJ/mol)
[OH+]=C(NCBr)NCBr,O,867.5

O=C(NCBr)NCC(F)(F)F:

ion formed,atom,proton affinity (kJ/mol)
[OH+]=C(NCBr)NCC(F)(F)F,O,860.7

O=C(NCBr)NCC1CC1:

ion formed,atom,proton affinity (kJ/mol)
[OH+]=C(NCBr)NCC1CC1,O,897.6

O=C(NCBr)NCCO:

ion formed,atom,proton affinity (kJ/mol)
OCCNC(=[OH+])NCBr,O,932.0

O=C(NCBr)NCCc1ccccc1:

ion formed,atom,proton affinity (kJ/mol)
[OH+]=C(NCBr)NCCc1ccccc1,O,899.3

O=C(NCC1CC1)NCC1CC1:

ion formed,atom,proton affinity (kJ/mol)
[OH+]=C(NCC1CC1)NCC1CC1,O,936.3